Bond lengths and angles of NN[C@H]1CCCCc2c(CO[C@H]3CS[C@H]4CCSC[C@H]34)cccc21 (computed, gas phase, atoms numbered as in the SMILES, hydrogens last)

bond,length (Å)
N1-N2,1.430
N2-C3,1.468
C3-C4,1.524
C4-C5,1.523
C5-C6,1.525
C6-C7,1.528
C7-C8,1.515
C8:C9,1.411
C9-C10,1.508
C10-O11,1.421
O11-C12,1.413
C12-C13,1.534
C13-S14,1.826
S14-C15,1.825
C15-C16,1.517
C16-C17,1.526
C17-S18,1.810
S18-C19,1.810
C19-C20,1.516
C9:C21,1.391
C21:C22,1.387
C22:C23,1.384
C23:C24,1.400
C24-C3,1.520
C24:C8,1.406
C20-C12,1.520
C20-C15,1.518

angle,value (degrees)
N1-N2-C3,109.5
N2-C3-C4,111.0
N2-C3-C24,108.7
C4-C3-C24,115.8
C3-C4-C5,114.3
C4-C5-C6,113.3
C5-C6-C7,113.2
C6-C7-C8,115.0
C7-C8-C9,118.6
C7-C8-C24,123.3
C9-C8-C24,118.1
C8-C9-C10,121.4
C8-C9-C21,121.0
C10-C9-C21,117.6